**Conformers of CNS(C)(=O)=O (computed, isolated molecules, atoms numbered as in the SMILES, hydrogens last, ±0.1 kcal/mol)**

| conformer | shape | ΔE (kcal/mol) |
| --- | --- | --- |
| 1 | C1-N2-S3-C4 -96° | 0.00 |
| 2 | C1-N2-S3-C4 66° | 0.35 |

13
CNS(C)(=O)=O conformer 1, 0.00 kcal/mol
C 0.060 1.346 1.225
N -0.740 0.642 0.225
S -0.401 -0.938 -0.063
C 0.662 -0.853 -1.464
O 0.367 -1.474 1.017
O -1.632 -1.541 -0.465
H 1.107 1.318 0.932
H -0.031 0.913 2.219
H -0.260 2.384 1.240
H -1.740 0.745 0.323
H 1.528 -0.248 -1.211
H 0.969 -1.872 -1.686
H 0.110 -0.422 -2.293

13
CNS(C)(=O)=O conformer 2, 0.35 kcal/mol
C 1.003 1.438 -0.107
N -0.347 1.049 0.275
S -1.029 -0.278 -0.373
C -0.102 -1.660 0.223
O -2.337 -0.363 0.187
O -0.812 -0.213 -1.781
H 1.095 1.331 -1.183
H 1.148 2.484 0.150
H 1.776 0.842 0.383
H -0.609 1.181 1.240
H -0.197 -1.714 1.303
H -0.527 -2.548 -0.239
H 0.937 -1.549 -0.078